Computed geometry and vibrations (isolated molecules, Å, at the energy minimum)

CCCC(=O)C[C@@H](O)OC(C)=O, C8H14O4:

26
CCCC(=O)C[C@@H](O)OC(C)=O C8H14O4
C 2.763 -1.791 -2.170
C 2.571 -0.302 -1.917
C 2.104 -0.011 -0.501
C 0.683 -0.443 -0.223
O -0.091 -0.742 -1.105
C 0.277 -0.485 1.235
C -1.212 -0.410 1.432
O -1.498 -0.617 2.770
O -1.596 0.919 1.013
C -2.921 1.130 1.000
C -3.257 2.487 0.466
O -3.723 0.312 1.386
H 1.824 -2.328 -2.050
H 3.125 -1.973 -3.180
H 3.490 -2.212 -1.475
H 3.510 0.225 -2.092
H 1.840 0.099 -2.618
H 2.137 1.062 -0.284
H 2.759 -0.481 0.239
H 0.634 -1.429 1.653
H 0.761 0.315 1.795
H -1.744 -1.107 0.787
H -2.458 -0.674 2.833
H -2.781 3.246 1.083
H -4.332 2.623 0.469
H -2.865 2.587 -0.544

Harmonic vibrations (cm^-1): 24, 36, 55, 71, 82, 121, 131, 156, 202, 219, 274, 299, 337, 390, 410, 460, 497, 540, 566, 626, 654, 696, 778, 791, 863, 892, 912, 962, 991, 1035, 1040, 1068, 1075, 1090, 1109, 1144, 1164, 1213, 1262, 1286, 1299, 1306, 1365, 1383, 1400, 1411, 1419, 1424, 1452, 1456, 1480, 1488, 1490, 1491, 1508, 1518, 1775, 1782, 3019, 3037, 3051, 3056, 3060, 3067, 3094, 3098, 3112, 3114, 3128, 3143, 3184, 3785
Zero-point energy: 573.7 kJ/mol
Entropy at 298.15 K (vibrations below 60 cm^-1 counted as 60): 495.9 J/(mol K)
Rotational constants (GHz): 1.872, 0.414, 0.377

CCCC(=O)C[C@@H](O)c1ccc([N+](=O)[O-])cc1, C12H15NO4:

32
CCCC(=O)C[C@@H](O)c1ccc([N+](=O)[O-])cc1 C12H15NO4
C -4.865 -0.426 -0.742
C -4.470 -0.409 0.728
C -3.085 0.177 0.946
C -1.962 -0.699 0.443
O -2.125 -1.879 0.201
C -0.613 -0.036 0.271
C 0.519 -1.037 0.042
O 0.299 -1.778 -1.137
C 1.837 -0.317 -0.073
C 2.455 0.179 1.076
C 3.647 0.882 0.995
C 4.212 1.075 -0.257
N 5.474 1.818 -0.355
O 5.963 2.244 0.682
O 5.959 1.968 -1.466
C 3.629 0.588 -1.414
C 2.433 -0.112 -1.315
H -5.869 -0.825 -0.874
H -4.850 0.581 -1.159
H -4.183 -1.046 -1.322
H -5.191 0.179 1.297
H -4.492 -1.422 1.129
H -2.991 1.162 0.479
H -2.887 0.335 2.011
H -0.677 0.636 -0.591
H -0.412 0.594 1.141
H 0.565 -1.710 0.906
H -0.537 -2.239 -0.996
H 2.005 0.007 2.045
H 4.142 1.269 1.871
H 4.109 0.756 -2.365
H 1.961 -0.514 -2.199

Harmonic vibrations (cm^-1): 22, 28, 40, 53, 60, 86, 121, 130, 166, 185, 229, 266, 294, 304, 308, 375, 395, 417, 450, 468, 503, 535, 554, 584, 631, 640, 684, 707, 761, 774, 789, 834, 853, 870, 875, 904, 907, 917, 986, 1004, 1018, 1035, 1064, 1070, 1107, 1115, 1132, 1137, 1157, 1195, 1204, 1231, 1248, 1270, 1303, 1330, 1335, 1353, 1376, 1385, 1387, 1409, 1420, 1435, 1443, 1455, 1458, 1492, 1508, 1517, 1536, 1585, 1652, 1656, 1756, 3002, 3021, 3032, 3039, 3055, 3064, 3079, 3097, 3117, 3127, 3175, 3221, 3235, 3236, 3763
Zero-point energy: 680.4 kJ/mol
Entropy at 298.15 K (vibrations below 60 cm^-1 counted as 60): 550.3 J/(mol K)
Rotational constants (GHz): 1.456, 0.155, 0.150

CN(C)[C@@H](O)CC(=O)CC(=O)O, C7H13NO4:

25
CN(C)[C@@H](O)CC(=O)CC(=O)O C7H13NO4
C -2.737 0.579 0.248
N -1.666 0.845 1.195
C -1.504 2.268 1.426
C -0.422 0.188 0.885
O -0.554 -1.209 1.042
C 0.112 0.382 -0.540
C 1.478 -0.244 -0.624
O 2.423 0.289 -0.067
C 1.588 -1.553 -1.360
C 2.953 -2.209 -1.525
O 3.077 -3.184 -2.213
O 3.979 -1.668 -0.870
H -2.788 -0.487 0.043
H -2.609 1.119 -0.699
H -3.682 0.892 0.688
H -2.435 2.672 1.821
H -1.257 2.826 0.511
H -0.718 2.438 2.159
H 0.325 0.586 1.578
H -0.952 -1.352 1.905
H 0.212 1.448 -0.741
H -0.575 -0.069 -1.254
H 1.155 -1.441 -2.354
H 0.935 -2.257 -0.838
H 3.663 -0.861 -0.415

Harmonic vibrations (cm^-1): 27, 42, 60, 77, 111, 145, 181, 247, 251, 267, 305, 342, 380, 398, 404, 428, 473, 491, 582, 596, 646, 722, 843, 852, 871, 899, 922, 960, 1020, 1052, 1074, 1087, 1125, 1139, 1189, 1208, 1227, 1254, 1278, 1299, 1310, 1341, 1386, 1415, 1421, 1433, 1444, 1468, 1476, 1479, 1493, 1510, 1513, 1528, 1742, 1838, 2961, 2970, 3031, 3056, 3070, 3082, 3090, 3101, 3130, 3137, 3142, 3476, 3814
Zero-point energy: 546.3 kJ/mol
Entropy at 298.15 K (vibrations below 60 cm^-1 counted as 60): 478.9 J/(mol K)
Rotational constants (GHz): 2.295, 0.401, 0.374

CN(C)[C@@H](O)CC(=O)C[C@@H]1CO1, C8H15NO3:

27
CN(C)[C@@H](O)CC(=O)C[C@@H]1CO1 C8H15NO3
C -1.623 2.672 -0.210
N -1.906 1.247 -0.099
C -3.207 0.949 -0.682
C -0.885 0.402 -0.647
O -0.663 0.709 -2.022
C 0.414 0.502 0.136
C 1.440 -0.503 -0.315
O 1.331 -1.139 -1.345
C 2.635 -0.713 0.592
C 2.406 -1.902 1.495
C 1.750 -3.122 1.033
O 1.045 -2.170 1.846
H -2.423 3.219 0.285
H -1.557 3.009 -1.250
H -0.692 2.918 0.296
H -3.414 -0.115 -0.581
H -3.265 1.217 -1.743
H -3.973 1.501 -0.139
H -1.251 -0.626 -0.564
H -0.052 0.039 -2.345
H 0.228 0.352 1.200
H 0.864 1.492 0.015
H 3.518 -0.889 -0.023
H 2.800 0.175 1.202
H 3.096 -1.988 2.326
H 1.974 -4.056 1.529
H 1.410 -3.182 0.008

Harmonic vibrations (cm^-1): 30, 44, 77, 94, 116, 140, 180, 223, 236, 277, 288, 311, 351, 372, 419, 442, 510, 528, 596, 608, 672, 780, 848, 860, 870, 911, 929, 967, 1034, 1062, 1072, 1077, 1098, 1107, 1122, 1144, 1169, 1178, 1189, 1205, 1233, 1241, 1293, 1299, 1329, 1353, 1372, 1387, 1432, 1441, 1443, 1451, 1484, 1486, 1492, 1506, 1512, 1528, 1535, 1755, 2998, 3004, 3023, 3043, 3057, 3084, 3092, 3100, 3114, 3122, 3123, 3129, 3140, 3223, 3774
Zero-point energy: 608.5 kJ/mol
Entropy at 298.15 K (vibrations below 60 cm^-1 counted as 60): 476.9 J/(mol K)
Rotational constants (GHz): 1.843, 0.467, 0.447

CN(C)[C@@H](O)CC(=O)CC=O, C7H13NO3:

24
CN(C)[C@@H](O)CC(=O)CC=O C7H13NO3
C -1.441 -1.352 0.691
N -1.002 -0.183 -0.065
C -2.165 0.468 -0.660
C -0.030 -0.552 -1.085
O 0.307 0.555 -1.881
C 1.210 -1.178 -0.425
C 1.632 -0.432 0.817
O 1.628 -0.946 1.913
C 2.047 1.024 0.662
C 0.876 1.928 0.966
O 0.403 2.694 0.158
H -2.213 -1.042 1.391
H -1.864 -2.127 0.035
H -0.622 -1.779 1.263
H -2.672 -0.187 -1.382
H -2.866 0.717 0.134
H -1.877 1.383 -1.166
H -0.452 -1.289 -1.785
H 0.351 1.347 -1.329
H 2.010 -1.148 -1.165
H 1.028 -2.214 -0.148
H 2.818 1.217 1.409
H 2.417 1.242 -0.337
H 0.477 1.860 1.989

Harmonic vibrations (cm^-1): 46, 90, 108, 122, 144, 178, 207, 236, 243, 301, 333, 360, 415, 451, 478, 507, 547, 556, 605, 703, 781, 857, 891, 931, 956, 1021, 1035, 1073, 1081, 1103, 1126, 1164, 1183, 1208, 1236, 1255, 1300, 1304, 1314, 1335, 1398, 1409, 1432, 1448, 1467, 1474, 1485, 1498, 1501, 1518, 1525, 1744, 1778, 2951, 2956, 2967, 2992, 3066, 3070, 3100, 3103, 3133, 3146, 3151, 3159, 3721
Zero-point energy: 532.2 kJ/mol
Entropy at 298.15 K (vibrations below 60 cm^-1 counted as 60): 446.6 J/(mol K)
Rotational constants (GHz): 1.278, 1.077, 0.842

CN(C)[C@@H](O)CC(=O)C[Si](C)(C)C, C9H21NO2Si:

34
CN(C)[C@@H](O)CC(=O)C[Si](C)(C)C C9H21NO2Si
C 1.104 0.853 3.923
N 1.326 -0.006 2.768
C 2.615 -0.676 2.881
C 1.151 0.718 1.541
O 2.160 1.711 1.395
C 1.138 -0.205 0.333
C 0.747 0.514 -0.940
O 0.787 1.732 -1.019
C 0.279 -0.326 -2.078
Si -1.620 -0.391 -2.135
C -2.096 -1.603 -3.471
C -2.271 -0.962 -0.481
C -2.249 1.316 -2.524
H 0.135 1.340 3.831
H 1.874 1.625 4.028
H 1.097 0.240 4.823
H 2.741 -1.398 2.078
H 3.457 0.024 2.861
H 2.637 -1.221 3.823
H 0.175 1.210 1.608
H 1.933 2.186 0.586
H 2.133 -0.622 0.161
H 0.460 -1.043 0.504
H 0.665 -1.344 -2.002
H 0.608 0.122 -3.016
H -3.181 -1.665 -3.567
H -1.723 -2.604 -3.250
H -1.694 -1.300 -4.438
H -2.019 -0.261 0.316
H -1.876 -1.941 -0.205
H -3.359 -1.044 -0.514
H -1.872 2.040 -1.802
H -3.339 1.344 -2.503
H -1.923 1.637 -3.514

Harmonic vibrations (cm^-1): 22, 24, 45, 87, 100, 135, 146, 148, 158, 164, 187, 195, 215, 223, 225, 240, 251, 286, 294, 348, 357, 439, 505, 552, 567, 581, 625, 636, 679, 691, 702, 710, 723, 770, 823, 852, 864, 875, 876, 892, 918, 1031, 1049, 1069, 1083, 1107, 1120, 1133, 1190, 1204, 1215, 1241, 1291, 1294, 1299, 1300, 1346, 1361, 1386, 1436, 1444, 1449, 1453, 1457, 1459, 1460, 1469, 1473, 1477, 1485, 1492, 1506, 1513, 1528, 1728, 2999, 3003, 3006, 3025, 3029, 3031, 3045, 3049, 3084, 3092, 3098, 3108, 3109, 3112, 3114, 3114, 3116, 3121, 3122, 3129, 3749
Zero-point energy: 771.2 kJ/mol
Entropy at 298.15 K (vibrations below 60 cm^-1 counted as 60): 563.9 J/(mol K)
Rotational constants (GHz): 1.330, 0.312, 0.296